Geometry (calculated, gas phase, Å, at the energy minimum)

19
C6H9BO3
H 3.3364 -2.4928 -1.8939
O -0.7258 2.2157 2.0612
H -0.6742 2.7305 1.2427
H -1.5242 1.0877 -1.7990
H 2.9812 -0.7038 -2.1912
C -0.4302 -0.7259 -0.0079
C -1.3648 0.4153 0.3030
O -0.9825 2.6141 -0.6250
O -1.2828 0.0480 2.7899
H 1.3083 -2.6879 -0.5549
C 0.6805 -0.6221 -0.7523
C 2.6918 -1.6415 -1.7358
H -1.0934 0.4361 3.6471
C 1.5771 -1.7376 -1.0022
H 0.9583 0.3309 -1.1935
H -0.6739 -1.6789 0.4460
H -2.3851 0.0121 0.2655
C -1.2892 1.4510 -0.7846
B -1.1075 0.9491 1.7847
SMILES: C=C/C=C/[C@H](C=O)B(O)O

29
C11H18
C 1.3309 2.8417 -0.1737
H -1.7009 -2.9209 -0.6864
C 1.0264 -1.2366 2.2484
C 0.2515 -1.7608 1.0700
C -0.9403 -0.9215 -1.0173
H 0.4729 2.5626 -2.2091
C -1.1481 -2.3672 -1.4467
C -2.2933 -0.2396 -0.7965
H -0.0335 -2.7992 0.9723
H 1.8754 -1.8654 2.5174
H 0.3819 -1.1802 3.1305
H -2.8911 -0.2678 -1.7078
H -2.8457 -0.7542 -0.0089
H 1.5112 0.8937 2.5713
C 1.4552 0.1583 1.7702
C 1.0712 1.3822 -0.4172
H -0.3754 1.1348 1.1107
H 2.4449 0.0920 1.3140
H -1.7251 -2.4073 -2.3704
H 1.8245 0.8596 -0.9957
H -0.1984 -2.8742 -1.6127
C 0.2742 2.4174 -1.1581
C 0.4467 0.5518 0.6741
H -0.4318 -0.3895 -1.8280
H -0.7569 2.5574 -0.8685
C -0.0872 -0.7934 0.2105
H -2.1768 0.8018 -0.5018
H 0.9968 3.2504 0.7693
H 2.2408 3.2740 -0.5600
SMILES: CC(C)C1=CCC[C@H]1C1CC1

29
C10H15F3Si
C -0.7187 0.8006 2.0835
H -0.2078 -2.8945 -2.2187
F -0.5011 3.6346 2.1942
H -0.2431 -1.2991 -2.9736
H 1.4810 -3.3097 0.4242
H 1.1162 1.1147 -1.5880
H 1.2418 -2.2442 -2.9799
Si 0.8894 -1.2080 -0.7631
H 2.3695 -1.9387 1.0935
C -0.6798 -0.9335 0.2845
C -0.3413 -0.3985 1.6357
C -1.6619 -0.0678 -0.4314
C -1.5787 1.7398 1.2866
C 2.0015 -2.3853 0.1690
H 2.8698 -2.6507 -0.4364
F 0.2440 2.9122 0.3074
C 0.3677 -1.9817 -2.3818
C -2.0514 1.1353 -0.0048
H 0.2555 -1.0294 2.2838
F -1.6541 3.9254 0.3969
C 1.7574 0.4108 -1.0572
H -0.4255 1.1247 3.0731
H -2.4473 2.0323 1.8875
C -0.8623 3.0554 1.0402
H -1.0964 -1.9444 0.3893
H -2.0726 -0.4460 -1.3602
H 2.6589 0.2568 -1.6527
H 2.0488 0.8775 -0.1160
H -2.7593 1.7112 -0.5856
SMILES: C[Si](C)(C)[C@@H]1C=C[C@H](C(F)(F)F)C=C1

29
C10H15F3Si
H 2.0187 1.8606 -2.9336
C -0.5782 -2.5195 2.8193
H -1.1344 -0.6148 -1.8001
C 0.3567 -1.4729 -0.5421
C -0.1903 -1.3902 1.8840
C -1.4059 -0.6026 1.4773
C -1.5875 -0.1601 0.2323
H 0.6120 1.8956 1.1457
H -1.5407 2.8036 -0.8470
H 1.2864 -2.7070 0.8777
H 0.9331 -1.8938 -1.3570
H 2.2947 0.2131 -2.3741
H 0.9973 0.5515 -3.5220
H 1.9918 0.9382 0.5961
F 0.5015 -3.1900 3.2468
C -0.6045 -0.3783 -0.8705
H -2.1429 -0.3973 2.2420
C 1.5215 0.9333 -2.6445
C 1.2885 1.7208 0.3080
H -0.3744 3.4758 -1.9831
C -0.8873 2.5599 -1.6855
H 0.4741 -0.7616 2.4900
H -2.4801 0.4089 0.0025
F -1.3910 -3.4061 2.2415
H 1.8571 2.6364 0.1382
H -1.5144 2.2455 -2.5214
Si 0.3453 1.2344 -1.2253
C 0.5594 -1.9273 0.6954
F -1.2062 -2.0561 3.9095
SMILES: C[Si](C)(C)[C@@H]1C=C[C@@H](C(F)(F)F)C=C1